**Computed conformers (gas phase, atoms numbered as in the SMILES, hydrogens last, ±0.4 kJ/mol)**

CCO[C@H]1CN[C@@H]2CCC[C@H]2C1:

conformer: shape | relative energy (kJ/mol)
1: C1-C2-O3-C4 -177°; C2-O3-C4-C5 163°; O3 on C4 equatorial; C8 on C7 equatorial; C10 on C11 equatorial | 0.0
2: C1-C2-O3-C4 177°; C2-O3-C4-C5 78°; O3 on C4 equatorial; C8 on C7 equatorial; C10 on C11 equatorial | 0.1
3: C1-C2-O3-C4 -175°; C2-O3-C4-C5 164°; O3 on C4 equatorial; C8 on C7 equatorial; C10 on C11 equatorial | 3.0
4: C1-C2-O3-C4 173°; C2-O3-C4-C5 75°; O3 on C4 equatorial; C8 on C7 equatorial; C10 on C11 equatorial | 3.5
5: C1-C2-O3-C4 84°; C2-O3-C4-C5 87°; O3 on C4 equatorial; C8 on C7 equatorial; C10 on C11 equatorial | 4.1

CCO[C@H]1CN[C@H]2COCC[C@H]21:

1: C1-C2-O3-C4 85°; C2-O3-C4-C5 83°; N6 on C7 equatorial; C4 on C12 axial | 0.0
2: C1-C2-O3-C4 -179°; C2-O3-C4-C5 170° | 3.7
3: C1-C2-O3-C4 177°; C2-O3-C4-C5 70° | 5.0
4: C1-C2-O3-C4 178°; C2-O3-C4-C5 70° | 8.6
5: C1-C2-O3-C4 -80°; C2-O3-C4-C5 169° | 9.5

CCO[C@H]1CN[C@H]2COCC[C@@H]21:

1: C1-C2-O3-C4 177°; C2-O3-C4-C5 75°; N6 on C7 equatorial; C4 on C12 equatorial | 0.0
2: C1-C2-O3-C4 -169°; C2-O3-C4-C5 175°; N6 on C7 equatorial; C4 on C12 equatorial | 1.0
3: C1-C2-O3-C4 -70°; C2-O3-C4-C5 92°; N6 on C7 equatorial; C4 on C12 equatorial | 3.3
4: C1-C2-O3-C4 80°; C2-O3-C4-C5 76°; N6 on C7 equatorial; C4 on C12 equatorial | 5.3
5: C1-C2-O3-C4 -64°; C2-O3-C4-C5 -176°; N6 on C7 equatorial; C4 on C12 equatorial | 6.2

CCO[C@H]1CN[C@@H]2COCC[C@H]21:

1: C1-C2-O3-C4 -180°; C2-O3-C4-C5 81°; N6 on C7 equatorial; C4 on C12 equatorial | 0.0
2: C1-C2-O3-C4 177°; C2-O3-C4-C5 154°; N6 on C7 equatorial; C4 on C12 equatorial | 2.5
3: C1-C2-O3-C4 -85°; C2-O3-C4-C5 154°; N6 on C7 equatorial; C4 on C12 equatorial | 6.6
4: C1-C2-O3-C4 -69°; C2-O3-C4-C5 98°; N6 on C7 equatorial; C4 on C12 equatorial | 11.0

CCO[C@H]1CN[C@@H]2COCC[C@@H]21:

1: C1-C2-O3-C4 -179°; C2-O3-C4-C5 166°; N6 on C7 axial; C4 on C12 equatorial | 0.0
2: C1-C2-O3-C4 180°; C2-O3-C4-C5 78°; N6 on C7 axial; C4 on C12 equatorial | 0.9
3: C1-C2-O3-C4 -85°; C2-O3-C4-C5 164°; N6 on C7 axial; C4 on C12 equatorial | 5.3
4: C1-C2-O3-C4 82°; C2-O3-C4-C5 79°; N6 on C7 axial; C4 on C12 equatorial | 6.3
5: C1-C2-O3-C4 69°; C2-O3-C4-C5 147°; N6 on C7 axial; C4 on C12 equatorial | 7.4

CCO[C@H]1CNCC[C@H](C[C@H]2CC[C@@H]3NCC[C@H]23)C1:

1: C1-C2-O3-C4 173°; C2-O3-C4-C5 65°; C8-C9-C10-C11 165°; C9-C10-C11-C12 172° | 0.0
2: C1-C2-O3-C4 -175°; C2-O3-C4-C5 174°; C8-C9-C10-C11 57°; C9-C10-C11-C12 61° | 7.8
3: C1-C2-O3-C4 -83°; C2-O3-C4-C5 152°; C8-C9-C10-C11 163°; C9-C10-C11-C12 171° | 18.0
4: C1-C2-O3-C4 -178°; C2-O3-C4-C5 82°; C8-C9-C10-C11 88°; C9-C10-C11-C12 -49° | 18.7
5: C1-C2-O3-C4 172°; C2-O3-C4-C5 73°; C8-C9-C10-C11 69°; C9-C10-C11-C12 61° | 20.4